Computed torsional energies (isolated molecules, the rest relaxed at each angle, atoms numbered as in the SMILES, hydrogens last, ±0.4 kJ/mol)

**C#CC=C=CCCl**

C4-C5-C6-Cl7 angle (degrees): torsional energy (kJ/mol)
0: 5
60: 10
120: 0
180: 10
240: 0
300: 10

**C=Cc1cccc(Br)c1**

C1-C2-C3-C4 angle (degrees): torsional energy (kJ/mol)
0: 0
60: 9
120: 8
180: 0
240: 8
300: 9

**C=C/C=N/C(C)C**

C1-C2-C3-N4 angle (degrees): torsional energy (kJ/mol)
0: 11
60: 21
120: 23
180: 0
240: 23
300: 21

**C=C[C@@H]1COC(=O)C1**

C1-C2-C3-C4 angle (degrees): torsional energy (kJ/mol)
0: 3
60: 9
120: 2
180: 9
240: 0
300: 9

**CCCC#N**

0: 17
60: 0
120: 14
180: 1
240: 14
300: 0

**CS[C@@H]1C(=O)NC(=O)[C@@H]1N**

C1-S2-C3-C4 angle (degrees): torsional energy (kJ/mol)
0: 7
60: 4
120: 33
180: 10
240: 8
300: 0